# Computed proton affinities (gas phase, 298.15 K, from a machine-learned potential, ±0.6 kcal/mol)

## COC(=O)CS(=O)(=O)NCC(N)=O

ion formed: atom, proton affinity (kcal/mol)
COC(=O)CS(=O)(=O)NCC(N)=[OH+]: O, 217.2
COC(=[OH+])CS(=O)(=O)NCC(N)=O: O, 216.1

## CSc1cccc(C(=O)OCCO)c1

CSc1cccc(C(=[OH+])OCCO)c1: O, 206.4
C[SH+]c1cccc(C(=O)OCCO)c1: S, 199.7
CSc1cccc(C(=O)[OH+]CCO)c1: O, 189.2

## CSC1CCCC(S(C)(=O)=O)C1

C[SH+]C1CCCC(S(C)(=O)=O)C1: S, 203.1
CSC1CCCC(S(C)(=O)=[OH+])C1: O, 199.6

## CS(=O)(=O)c1nc2ccc(F)cc2[nH]1

CS(=O)(=O)c1[nH]c2cc(F)ccc2[nH+]1: N, 215.7
CS(=O)(=[OH+])c1nc2ccc(F)cc2[nH]1: O, 192.9